# Enthalpies of homolysis (calculated, gas phase, 298.15 K, ±2 kJ/mol)

## CC(=O)C=CN=[N+]=[N-]

bond	radicals formed	enthalpy of homolysis (kJ/mol)
C-C	[CH3] + [N-]=[N+]=NC=C[C]=O	353
C-N	[CH]=CC(C)=O + [N]=[N+]=[N-]	364
C-H	[CH2]C(=O)C=CN=[N+]=[N-] + [H]	401
C-C	C[C]=O + [CH]=CN=[N+]=[N-]	412
C-H	CC(=O)C=[C]N=[N+]=[N-] + [H]	454
C-H	CC(=O)[C]=CN=[N+]=[N-] + [H]	472

## O=[N+]([O-])c1cc2ccc(F)cc2o1

bond	radicals formed	enthalpy of homolysis (kJ/mol)
C-N	O=[N+][O-] + Fc1ccc2c[c]oc2c1	312
C-H	O=[N+]([O-])c1cc2[c]cc(F)cc2o1 + [H]	479
C-H	O=[N+]([O-])c1cc2c[c]c(F)cc2o1 + [H]	485
C-H	O=[N+]([O-])c1cc2ccc(F)[c]c2o1 + [H]	496
C-H	O=[N+]([O-])c1[c]c2ccc(F)cc2o1 + [H]	512
C-F	O=[N+]([O-])c1cc2cc[c]cc2o1 + [F]	527